Computed isomers (gas phase, 298.15 K):

**C13H21BrN2O2S (±1.2 kJ/mol)**

isomer: enthalpy above the lowest of these (kJ/mol)
O=C([C@H]1NCCCCCS1)[C@]12C[C@H](Br)N[C@H]1CCO2: 0.0
O=C([C@H]1NCCCCCS1)[C@@]12C[C@H](Br)N[C@@H]1CCO2: 7.2
O=C([C@H]1NCCCCCS1)[C@@]12C[C@H](Br)N[C@H]1CCO2: 69.0
O=C([C@H]1NCCCCCS1)[C@]12C[C@H](Br)N[C@@H]1CCO2: 86.9

**C13H18ClF3N3O2P (±1.4 kJ/mol)**

C=C[C@H](OCCN)[P@@](CCOC(F)(F)F)c1cc(C)nnc1Cl: 0.0
C=C[C@H](OCCN)[P@](CCOC(F)(F)F)c1cc(C)nnc1Cl: 4.7

**C8H9NO2S2 (±1 kJ/mol)**

CS(=O)(=O)/N=C/C=C/c1cccs1: 0.0
CS(=O)(=O)/N=C\C=C\c1cccs1: 10.7
CS(=O)(=O)/N=C/C=C\c1cccs1: 15.7
CS(=O)(=O)/N=C\C=C/c1cccs1: 27.5

**C13H15NO (±3 kJ/mol)**

CC(=O)c1c[nH]c2cc(C(C)C)ccc12: 0.0
Cc1ccc(-c2ccc(CCO)[nH]2)cc1: 44.0
OCCc1ccc(Cc2ccccc2)[nH]1: 63.0
N#C[C@@H]1CC[C@H](Oc2ccccc2)CC1: 69.9
C=CC/C=N\C(=O)CCc1ccccc1: 136.3
CC(=O)C/N=C/C=C/Cc1ccccc1: 149.6
C=C/C=C(\Cc1ccccc1)C(=O)CN: 151.6
CC(C)/C=C/OCc1ccc(C#N)cc1: 152.9
O=C(Cc1ccccc1)/N=C\C1CCC1: 153.7
C=CC/C=C/[C@H](C=O)c1ccc(N)cc1: 183.8
COc1ccc(C[C@H](C#N)C2CC2)cc1: 190.5
C#CCC/C(=N\C)c1ccc(OC)cc1: 310.4

**C11H15NO (±2 kJ/mol)**

CC(C)(C)c1cccc(C(N)=O)c1: 0.0
CC(C)(C)c1ccc(C(N)=O)cc1: 0.7
CC(=O)Nc1ccc(C(C)C)cc1: 18.6
CC(=O)Cc1cccc(N(C)C)c1: 119.3
CC(=O)Cc1ccc(N(C)C)cc1: 122.2

**C10H8N8O5S (±1.4 kJ/mol)**

O=C(O)c1cc(NC(=O)[C@H]2CNc3nnsc3[C@@H]2[N+](=O)[O-])nnn1: 0.0
O=C(O)c1cc(NC(=O)[C@H]2CNc3nnsc3[C@H]2[N+](=O)[O-])nnn1: 15.4